Bond dissociation enthalpies, calculated (gas phase, 298.15 K, machine-learned potential, ±0.5 kcal/mol)

C#CCC1CCC=C1F:

bond	radicals formed	bond dissociation enthalpy (kcal/mol)
C-C	[C]#C + [CH2]C1CCC=C1F	125.9
C-C	C#C[CH2] + FC1=CCC[CH]1	64.0
C-F	C#CCC1[C]=CCC1 + [F]	127.8
C-H	[C]#CCC1CCC=C1F + [H]	133.3
C-H	C#C[CH]C1CCC=C1F + [H]	90.1
C-H	C#CC[C]1CCC=C1F + [H]	84.4
C-H	C#CCC1[CH]CC=C1F + [H]	97.5
C-H	C#CCC1C[CH]C=C1F + [H]	86.2
C-H	C#CCC1CC[C]=C1F + [H]	116.4

Cc1cc(Cc2ccccc2)cc(C(C)(C)C)c1:

bond	radicals formed	bond dissociation enthalpy (kcal/mol)
C-C	[CH3] + CC(C)(C)c1c[c]cc(Cc2ccccc2)c1	102.6
C-C	Cc1c[c]cc(C(C)(C)C)c1 + [CH2]c1ccccc1	90.6
C-C	[CH2]c1cc(C)cc(C(C)(C)C)c1 + [c]1ccccc1	90.6
C-C	Cc1c[c]cc(Cc2ccccc2)c1 + C[C](C)C	98.3
C-C	C[C](C)c1cc(C)cc(Cc2ccccc2)c1 + [CH3]	76.1
C-H	[CH2]c1cc(Cc2ccccc2)cc(C(C)(C)C)c1 + [H]	89.2
C-H	Cc1[c]c(Cc2ccccc2)cc(C(C)(C)C)c1 + [H]	112.7
C-H	Cc1cc([CH]c2ccccc2)cc(C(C)(C)C)c1 + [H]	82.9
C-H	Cc1cc(Cc2[c]cccc2)cc(C(C)(C)C)c1 + [H]	112.5
C-H	Cc1cc(Cc2c[c]ccc2)cc(C(C)(C)C)c1 + [H]	112.5
C-H	Cc1cc(Cc2cc[c]cc2)cc(C(C)(C)C)c1 + [H]	112.8
C-H	Cc1cc(Cc2ccccc2)[c]c(C(C)(C)C)c1 + [H]	111.7
C-H	[CH2]C(C)(C)c1cc(C)cc(Cc2ccccc2)c1 + [H]	102.2
C-H	Cc1[c]c(C(C)(C)C)cc(Cc2ccccc2)c1 + [H]	111.4

COC(=S)CCF:

bond	radicals formed	bond dissociation enthalpy (kcal/mol)
C-O	[CH3] + [O]C(=S)CCF	63.4
C-O	C[O] + FCC[C]=S	96.1
C-C	CO[C]=S + [CH2]CF	89.9
C-C	[CH2]C(=S)OC + [CH2]F	80.8
C-F	[CH2]CC(=S)OC + [F]	112.9
C-H	[CH2]OC(=S)CCF + [H]	99.6
C-H	COC(=S)[CH]CF + [H]	89.3
C-H	COC(=S)C[CH]F + [H]	100.1

SC1CCCC1Cc1ccccc1:

bond	radicals formed	bond dissociation enthalpy (kcal/mol)
C-S	[SH] + [CH]1CCCC1Cc1ccccc1	73.2
C-C	SC1[CH]CCC1 + [CH2]c1ccccc1	74.9
C-C	[CH2]C1CCCC1S + [c]1ccccc1	103.1
S-H	[S]C1CCCC1Cc1ccccc1 + [H]	87.3
C-H	S[C]1CCCC1Cc1ccccc1 + [H]	91.5
C-H	SC1[CH]CCC1Cc1ccccc1 + [H]	95.9
C-H	SC1C[CH]CC1Cc1ccccc1 + [H]	96.5
C-H	SC1CC[CH]C1Cc1ccccc1 + [H]	96.7
C-H	SC1CCC[C]1Cc1ccccc1 + [H]	93.6
C-H	SC1CCCC1[CH]c1ccccc1 + [H]	88.9
C-H	SC1CCCC1Cc1[c]cccc1 + [H]	112.4
C-H	SC1CCCC1Cc1c[c]ccc1 + [H]	112.5
C-H	SC1CCCC1Cc1cc[c]cc1 + [H]	112.8

CC(C)c1ccncc1N(C)C:

bond	radicals formed	bond dissociation enthalpy (kcal/mol)
C-C	[CH3] + C[CH]c1ccncc1N(C)C	75.8
C-C	C[CH]C + CN(C)c1[c]ccnc1	97.4
C-N	CC(C)c1[c]cncc1 + C[N]C	92.4
C-N	C[N]c1cnccc1C(C)C + [CH3]	67.8
C-H	[CH2]C(C)c1ccncc1N(C)C + [H]	101.4
C-H	C[C](C)c1ccncc1N(C)C + [H]	88.3
C-H	CC(C)c1[c]cncc1N(C)C + [H]	111.7
C-H	CC(C)c1c[c]ncc1N(C)C + [H]	107.7
C-H	CC(C)c1ccn[c]c1N(C)C + [H]	105.2
C-H	[CH2]N(C)c1cnccc1C(C)C + [H]	92.1